**Heats of reaction (calculated, gas phase, 298.15 K, from a machine-learned potential, ±5 kJ/mol)**

| reaction | heat of reaction (kJ/mol) | ΔG (kJ/mol) | log10 K |
| --- | --- | --- | --- |
| CC(C)C(C)Oc1ccn(C(O)N2CCCC(N(C)C)C2)n1 + ClCl (chlorine) → CC(C)C(C)Oc1cc(Cl)n(C(O)N2CCCC(N(C)C)C2)n1 + Cl (hydrogen chloride) | -106 | -108 | 18.9 |
| CC(C)C(C)Oc1ccn(C(O)N2CCCC(N(C)C)C2)n1 + C (methane) → CC (ethane) + CC(C)COc1ccn(C(O)N2CCCC(N(C)C)C2)n1 | 33 | 23 | -4.1 |
| CC(C)C(C)Oc1ccn(C(O)N2CCCC(N(C)C)C2)n1 → CC(C)C(C)Oc1ccn(C(=O)N2CCCC(N(C)C)C2)n1 + [H][H] (hydrogen) | 23 | -14 | 2.5 |
| CC(C)C(C)Oc1ccn(C(O)N2CCCC(N(C)C)C2)n1 + ClCl (chlorine) → CC(C)C(C)Oc1nn(C(O)N2CCCC(N(C)C)C2)cc1Cl + Cl (hydrogen chloride) | -103 | -104 | 18.3 |
| CC(C)C(C)Oc1ccn(C(O)N2CCCC(N(C)C)C2)n1 + O[N+](=O)[O-] (nitric acid) → CC(C)C(C)Oc1nn(C(O)N2CCCC(N(C)C)C2)cc1[N+](=O)[O-] + O (water) | -107 | -105 | 18.3 |
| CC(C)C(C)Oc1ccn(C(O)N2CCCC(N(C)C)C2)n1 + O[N+](=O)[O-] (nitric acid) → CC(C)C(C)Oc1cc([N+](=O)[O-])n(C(O)N2CCCC(N(C)C)C2)n1 + O (water) | -79 | -76 | 13.2 |
| CC(C)C(C)Oc1ccn(C(O)N2CCCC(N(C)C)C2)n1 + ClCl (chlorine) → CC(CCl)C(C)Oc1ccn(C(O)N2CCCC(N(C)C)C2)n1 + Cl (hydrogen chloride) | -115 | -115 | 20.2 |
| CC(C)C(C)Oc1ccn(C(O)N2CCCC(N(C)C)C2)n1 + ClCl (chlorine) → CC(Oc1ccn(C(O)N2CCCC(N(C)C)C2)n1)C(C)(C)Cl + Cl (hydrogen chloride) | -118 | -115 | 20.2 |